# Computed bond strengths of CC#Cc1ccc(Cl)cc1 (isolated molecules, 298.15 K, from a machine-learned potential, ±0.5 kcal/mol)

{"bond": "C-H", "radicals_formed": "[CH2]C#Cc1ccc(Cl)cc1 + hydrogen atom ([H])", "bond_dissociation_enthalpy_kcal_per_mol": 88.4}
{"bond": "C-Cl", "radicals_formed": "CC#Cc1cc[c]cc1 + chlorine atom ([Cl])", "bond_dissociation_enthalpy_kcal_per_mol": 97.1}
{"bond": "C-H", "radicals_formed": "CC#Cc1[c]cc(Cl)cc1 + hydrogen atom ([H])", "bond_dissociation_enthalpy_kcal_per_mol": 114.0}
{"bond": "C-H", "radicals_formed": "CC#Cc1c[c]c(Cl)cc1 + hydrogen atom ([H])", "bond_dissociation_enthalpy_kcal_per_mol": 114.5}
{"bond": "C-C", "radicals_formed": "methyl radical ([CH3]) + [C]#Cc1ccc(Cl)cc1", "bond_dissociation_enthalpy_kcal_per_mol": 123.7}
{"bond": "C-C", "radicals_formed": "[C]#CC + Clc1cc[c]cc1", "bond_dissociation_enthalpy_kcal_per_mol": 140.1}